**Conformers, computed (gas phase, atoms numbered as in the SMILES, hydrogens last, machine-learned potential, ±0.1 kcal/mol)**

C1C[C@@H]2CSCS[C@H]2C1

conformer: shape | relative energy (kcal/mol)
1: C2 on C3 equatorial; C9 on C8 equatorial | 0.00
2: differs in other angles | 5.04

COCc1ccc(C(N)=O)cc1

1: C1-O2-C3-C4 70°; O2-C3-C4-C5 44°; C6-C7-C8-N9 20°; C7-C8-N9-H20 172° | 0.00
2: C1-O2-C3-C4 69°; O2-C3-C4-C5 -134°; C6-C7-C8-N9 163°; C7-C8-N9-H20 -172° | 0.05
3: C1-O2-C3-C4 -68°; O2-C3-C4-C5 133°; C6-C7-C8-N9 19°; C7-C8-N9-H20 171° | 0.10
4: C1-O2-C3-C4 179°; O2-C3-C4-C5 -180°; C6-C7-C8-N9 163°; C7-C8-N9-H20 -172° | 0.18

CC(=O)[C@@H]1C[C@@H](Cc2cnncn2)CCC[C@H](C(F)F)C1

1: C1-C2-C4-C5 -149°; C5-C6-C7-C8 -67°; C6-C7-C8-C9 -84°; C16-C17-C18-F19 59° | 0.00
2: C1-C2-C4-C5 -95°; C5-C6-C7-C8 -169°; C6-C7-C8-C9 69°; C16-C17-C18-F19 -68° | 1.26
3: C1-C2-C4-C5 -153°; C5-C6-C7-C8 -173°; C6-C7-C8-C9 77°; C16-C17-C18-F19 175° | 1.38
4: C1-C2-C4-C5 -177°; C5-C6-C7-C8 -164°; C6-C7-C8-C9 76°; C16-C17-C18-F19 56° | 1.40
5: C1-C2-C4-C5 -56°; C5-C6-C7-C8 -168°; C6-C7-C8-C9 72°; C16-C17-C18-F19 -60° | 1.99

CC(=O)[C@@H]1C[C@H](Cc2cnncn2)CCC[C@H](C(F)F)C1

1: C1-C2-C4-C5 -163°; C5-C6-C7-C8 168°; C6-C7-C8-C9 124°; C16-C17-C18-F19 57° | 0.00
2: C1-C2-C4-C5 -73°; C5-C6-C7-C8 68°; C6-C7-C8-C9 79°; C16-C17-C18-F19 178° | 0.20
3: C1-C2-C4-C5 -164°; C5-C6-C7-C8 166°; C6-C7-C8-C9 -76°; C16-C17-C18-F19 56° | 0.29
4: C1-C2-C4-C5 -154°; C5-C6-C7-C8 -73°; C6-C7-C8-C9 87°; C16-C17-C18-F19 173° | 0.45
5: C1-C2-C4-C5 -79°; C5-C6-C7-C8 56°; C6-C7-C8-C9 70°; C16-C17-C18-F19 56° | 0.46